**Reaction enthalpies from bond strengths, calculated (gas phase, 298.15 K, bond dissociation enthalpies in kcal/mol, ±0.5 kcal/mol)**

CCC(=O)N(C)CCN + hydrogen ([H][H]) -> ethylamine (CCN) + CCC(=O)NC
Broken: C-N in CCC(=O)N(C)CCN 90.8, H-H in hydrogen ([H][H]) 104.1
Formed: C-H in ethylamine (CCN) 101.7, N-H in CCC(=O)NC 106.6
ΔH = 194.9 - 208.3 = -13.4 kcal/mol